**Computed electron affinities of radicals (isolated molecules, 298.15 K, from a machine-learned potential, ±0.02 eV)**

radical,anion,electron affinity (eV)
CN(C)[CH]C(=O)c1cccc(N)c1,CN(C)[CH-]C(=O)c1cccc(N)c1,1.360
CN(C)[CH]C(=O)c1cccc(O)c1,CN(C)[CH-]C(=O)c1cccc(O)c1,1.477
CN(C)[CH]C(=O)c1cccc(S)c1,CN(C)[CH-]C(=O)c1cccc(S)c1,1.523
CN(C)[CH]C(=O)c1cccc(F)c1,CN(C)[CH-]C(=O)c1cccc(F)c1,1.547
CN(C)[CH]C(=O)c1cccc(Cl)c1,CN(C)[CH-]C(=O)c1cccc(Cl)c1,1.564
CN(C)[CH]C(=O)c1cccc([N+](=O)[O-])c1,CN(C)[CH-]C(=O)c1cccc([N+](=O)[O-])c1,1.783
CN(C)CC(=O)c1cccc([NH])c1,CN(C)CC(=O)c1cccc([NH-])c1,1.960
CN(C)CC(=O)c1cccc([O])c1,CN(C)CC(=O)c1cccc([O-])c1,2.617
CN(C)CC(=O)c1cccc([S])c1,CN(C)CC(=O)c1cccc([S-])c1,2.639